# Conformers (calculated, isolated molecules, atoms numbered as in the SMILES, hydrogens last, ±0.1 kcal/mol)

## CS(=O)(=O)[C@@H]1OC[C@@H]2CNC[C@@H]2S1

conformer: shape | ΔE (kcal/mol)
- 1: C1-S2-C5-O6 -54°; hydrogen bond N10-H···O4 2.20 Å | 0.00
- 2: C1-S2-C5-O6 -49°; S2 on C5 axial; C9 on C8 equatorial; C11 on C12 axial | 0.01
- 3: C1-S2-C5-O6 -63° | 0.05
- 4: C1-S2-C5-O6 -50° | 0.45
- 5: C1-S2-C5-O6 -55° | 0.98

## CS(=O)(=O)[C@@H]1OC[C@@H]2CNC[C@H]2S1

- 1: C1-S2-C5-O6 -48°; S2 on C5 axial; C9 on C8 equatorial; C11 on C12 equatorial | 0.00
- 2: C1-S2-C5-O6 -48°; S2 on C5 axial; C9 on C8 equatorial; C11 on C12 equatorial | 0.64
- 3: C1-S2-C5-O6 -169°; S2 on C5 axial; C9 on C8 equatorial; C11 on C12 equatorial | 1.88
- 4: C1-S2-C5-O6 52° | 5.16
- 5: C1-S2-C5-O6 99°; S2 on C5 axial; C9 on C8 equatorial; C11 on C12 equatorial | 5.23

## C[Si](C)(C)OC(=O)C1CC1

- 1: C1-Si2-O5-C6 62°; Si2-O5-C6-O7 0°; O5-C6-C8-C9 -147° | 0.00
- 2: C1-Si2-O5-C6 -61°; Si2-O5-C6-O7 0°; O5-C6-C8-C9 35° | 0.46

## COc1ccc(/C=C\C(=O)OCSC)cc1

- 1: C1-O2-C3-C4 -1°; C5-C6-C7-C8 -145°; C7-C8-C9-O10 -129°; C8-C9-O11-C12 -179°; C9-O11-C12-S13 94° | 0.00
- 2: C1-O2-C3-C4 -179°; C5-C6-C7-C8 -179°; C7-C8-C9-O10 0°; C8-C9-O11-C12 -179°; C9-O11-C12-S13 100° | 0.31
- 3: C1-O2-C3-C4 -179°; C5-C6-C7-C8 140°; C7-C8-C9-O10 132°; C8-C9-O11-C12 175°; C9-O11-C12-S13 175° | 0.93
- 4: C1-O2-C3-C4 1°; C5-C6-C7-C8 -50°; C7-C8-C9-O10 -178°; C8-C9-O11-C12 -175°; C9-O11-C12-S13 -170° | 1.05

## O=C(N[C@@H]1CCC[C@@]2(C(=O)O)O[C@@H]12)c1nnon1

- 1: O1-C2-N3-C4 -2°; C2-N3-C4-C5 -162°; C7-C8-C9-O10 -36°; C8-C9-O11-H27 -5°; O1-C2-C14-N15 0°; hydrogen bond O11-H···O12 1.99 Å | 0.00
- 2: O1-C2-N3-C4 3°; C2-N3-C4-C5 71°; C7-C8-C9-O10 -8°; C8-C9-O11-H27 179°; O1-C2-C14-N15 180° | 0.63
- 3: O1-C2-N3-C4 -3°; C2-N3-C4-C5 -85°; C7-C8-C9-O10 165°; C8-C9-O11-H27 -178°; O1-C2-C14-N15 178° | 2.09
- 4: O1-C2-N3-C4 -4°; C2-N3-C4-C5 -84°; C7-C8-C9-O10 172°; C8-C9-O11-H27 -179°; O1-C2-C14-N15 -3° | 2.40
- 5: O1-C2-N3-C4 5°; C2-N3-C4-C5 73°; C7-C8-C9-O10 90°; C8-C9-O11-H27 -8°; O1-C2-C14-N15 3°; hydrogen bond O11-H···O1 1.98 Å | 3.26

## O=C(N[C@@H]1CCC[C@@]2(C(=O)O)O[C@H]12)c1nnon1

- 1: O1-C2-N3-C4 2°; C2-N3-C4-C5 -178°; C7-C8-C9-O10 -12°; C8-C9-O11-H27 1°; O1-C2-C14-N15 -6°; N3 on C4 axial; C9 on C8 axial; O12 on C8 equatorial; O12 on C13 equatorial; hydrogen bond O11-H···O12 1.89 Å | 0.00
- 2: O1-C2-N3-C4 3°; C2-N3-C4-C5 176°; C7-C8-C9-O10 -19°; C8-C9-O11-H27 2°; O1-C2-C14-N15 176°; hydrogen bond O11-H···O12 1.91 Å | 1.67
- 3: O1-C2-N3-C4 4°; C2-N3-C4-C5 -70°; C7-C8-C9-O10 1°; C8-C9-O11-H27 -179°; O1-C2-C14-N15 -7°; N3 on C4 axial; C9 on C8 axial; O12 on C8 equatorial; O12 on C13 equatorial | 2.73
- 4: O1-C2-N3-C4 0°; C2-N3-C4-C5 -74°; C7-C8-C9-O10 -8°; C8-C9-O11-H27 -180°; O1-C2-C14-N15 171° | 3.75
- 5: O1-C2-N3-C4 5°; C2-N3-C4-C5 -75°; C7-C8-C9-O10 -166°; C8-C9-O11-H27 177°; O1-C2-C14-N15 -178°; N3 on C4 axial; C9 on C8 axial; O12 on C8 equatorial; O12 on C13 equatorial; hydrogen bond N3-H···O10 1.93 Å | 3.76